Deprotonation enthalpies, calculated (gas phase, 298.15 K, from a machine-learned potential, ±0.5 kcal/mol):

CC(C)c1csc(O)n1

ion formed,atom,deprotonation enthalpy (kcal/mol)
CC(C)c1csc([O-])n1,O,332.4

CC(C)c1nc(C(N)=O)cs1

ion formed,atom,deprotonation enthalpy (kcal/mol)
CC(C)c1nc(C([NH-])=O)cs1,N,360.6

CC(C)c1nc(CN)cs1

ion formed,atom,deprotonation enthalpy (kcal/mol)
CC(C)c1nc(C[NH-])cs1,N,393.5